Calculated bond dissociation enthalpies (gas phase, 298.15 K, some bonds left out, from a machine-learned potential, ±1.9 kJ/mol)

NC1CCC=CC1Cl:

| bond | radicals formed | bond dissociation enthalpy (kJ/mol) |
| --- | --- | --- |
| C-H | NC1CCC=[C]C1Cl + [H] | 464.8 |
| C-H | NC1CC[C]=CC1Cl + [H] | 459.8 |
| N-H | [NH]C1CCC=CC1Cl + [H] | 424.5 |
| C-H | NC1[CH]CC=CC1Cl + [H] | 416.4 |
| C-N | [NH2] + ClC1[CH]CCC=C1 | 359.6 |
| C-H | NC1CCC=C[C]1Cl + [H] | 352.1 |
| C-H | NC1C[CH]C=CC1Cl + [H] | 350.4 |
| C-Cl | NC1[CH]C=CCC1 + [Cl] | 298.4 |

NCC1C=CCCC1:

| bond | radicals formed | bond dissociation enthalpy (kJ/mol) |
| --- | --- | --- |
| C-H | NCC1C=[C]CCC1 + [H] | 456.5 |
| C-H | NCC1[C]=CCCC1 + [H] | 455.5 |
| N-H | [NH]CC1C=CCCC1 + [H] | 415.5 |
| C-H | NCC1C=CC[CH]C1 + [H] | 413.4 |
| C-H | NCC1[CH]CCC=C1 + [H] | 411.0 |
| C-H | N[CH]C1C=CCCC1 + [H] | 386.6 |
| C-N | [NH2] + [CH2]C1C=CCCC1 | 360.4 |
| C-H | NCC1C=C[CH]CC1 + [H] | 351.2 |
| C-H | NC[C]1C=CCCC1 + [H] | 344.0 |
| C-C | [CH2]N + [CH]1C=CCCC1 | 276.8 |

NCC1CC=CCC1:

| bond | radicals formed | bond dissociation enthalpy (kJ/mol) |
| --- | --- | --- |
| C-H | NCC1CC=[C]CC1 + [H] | 457.3 |
| C-H | NCC1C[C]=CCC1 + [H] | 456.8 |
| N-H | [NH]CC1CC=CCC1 + [H] | 414.3 |
| C-H | NCC1[CH]CC=CC1 + [H] | 414.2 |
| C-H | NC[C]1CC=CCC1 + [H] | 407.0 |
| C-H | N[CH]C1CC=CCC1 + [H] | 386.0 |
| C-N | [NH2] + [CH2]C1CC=CCC1 | 357.5 |
| C-H | NCC1[CH]C=CCC1 + [H] | 352.4 |
| C-H | NCC1C[CH]C=CC1 + [H] | 351.3 |
| C-C | [CH2]N + [CH]1CC=CCC1 | 340.2 |

O=CC1CC=CCC1:

| bond | radicals formed | bond dissociation enthalpy (kJ/mol) |
| --- | --- | --- |
| C-H | O=CC1C[C]=CCC1 + [H] | 459.3 |
| C-H | O=CC1CC=[C]CC1 + [H] | 458.7 |
| C-H | O=CC1[CH]CC=CC1 + [H] | 415.5 |
| C-H | O=[C]C1CC=CCC1 + [H] | 374.1 |
| C-H | O=C[C]1CC=CCC1 + [H] | 362.8 |
| C-H | O=CC1[CH]C=CCC1 + [H] | 353.4 |
| C-H | O=CC1C[CH]C=CC1 + [H] | 352.5 |
| C-C | [CH]=O + [CH]1CC=CCC1 | 346.0 |

O=[N+]([O-])C1C=CCCC1:

| bond | radicals formed | bond dissociation enthalpy (kJ/mol) |
| --- | --- | --- |
| C-H | O=[N+]([O-])C1[C]=CCCC1 + [H] | 465.9 |
| C-H | O=[N+]([O-])C1C=[C]CCC1 + [H] | 456.4 |
| C-H | O=[N+]([O-])C1[CH]CCC=C1 + [H] | 414.6 |
| C-H | O=[N+]([O-])C1C=CC[CH]C1 + [H] | 413.5 |
| C-H | O=[N+]([O-])C1C=C[CH]CC1 + [H] | 353.1 |
| C-H | O=[N+]([O-])[C]1C=CCCC1 + [H] | 336.0 |
| C-N | O=[N+][O-] + [CH]1C=CCCC1 | 194.4 |

OC1C=CCCC1:

| bond | radicals formed | bond dissociation enthalpy (kJ/mol) |
| --- | --- | --- |
| C-H | OC1[C]=CCCC1 + [H] | 460.2 |
| C-H | OC1C=[C]CCC1 + [H] | 455.4 |
| O-H | [O]C1C=CCCC1 + [H] | 440.7 |
| C-H | OC1[CH]CCC=C1 + [H] | 416.4 |
| C-H | OC1C=CC[CH]C1 + [H] | 412.8 |
| C-H | OC1C=C[CH]CC1 + [H] | 351.4 |
| C-O | [OH] + [CH]1C=CCCC1 | 334.5 |
| C-H | O[C]1C=CCCC1 + [H] | 331.8 |